# Computed conformers (isolated molecules, atoms numbered as in the SMILES, hydrogens last, ±0.1 kcal/mol)

## CC(=O)Nc1ccc(CC#N)cc1

conformer: shape | ΔE (kcal/mol)
- 1: C1-C2-N4-C5 -178°; C2-N4-C5-C6 2°; C7-C8-C9-C10 172° | 0.00
- 2: C1-C2-N4-C5 -3°; C2-N4-C5-C6 -134°; C7-C8-C9-C10 178° | 2.96
- 3: C1-C2-N4-C5 4°; C2-N4-C5-C6 135°; C7-C8-C9-C10 8° | 3.02
- 4: C1-C2-N4-C5 -1°; C2-N4-C5-C6 -134°; C7-C8-C9-C10 64° | 3.46

## CO[C@@H]1CSCCC[C@H]2[C@@H]3CO[C@](C)([Si](C)(C)C)[C@H]3S[C@H]21

- 1: C1-O2-C3-C4 -90°; O12-C13-Si15-C16 -56° | 0.00
- 2: C1-O2-C3-C4 -93°; O12-C13-Si15-C16 -177° | 0.81
- 3: C1-O2-C3-C4 -88°; O12-C13-Si15-C16 -52° | 0.98
- 4: C1-O2-C3-C4 -84°; O12-C13-Si15-C16 -174° | 1.27